Conformers of C=CCCC(=N)OCCF, computed (isolated molecules, atoms numbered as in the SMILES, hydrogens last, machine-learned potential, ±0.1 kcal/mol)

| conformer | shape | ΔE (kcal/mol) |
| --- | --- | --- |
| 1 | C1-C2-C3-C4 115°; C2-C3-C4-C5 58°; C3-C4-C5-N6 -125°; C4-C5-O7-C8 -178°; C5-O7-C8-C9 79° | 0.00 |
| 2 | C1-C2-C3-C4 117°; C2-C3-C4-C5 176°; C3-C4-C5-N6 110°; C4-C5-O7-C8 178°; C5-O7-C8-C9 -81° | 0.31 |
| 3 | C1-C2-C3-C4 -117°; C2-C3-C4-C5 -177°; C3-C4-C5-N6 -115°; C4-C5-O7-C8 -180°; C5-O7-C8-C9 -81° | 0.46 |
| 4 | C1-C2-C3-C4 0°; C2-C3-C4-C5 180°; C3-C4-C5-N6 111°; C4-C5-O7-C8 177°; C5-O7-C8-C9 -80° | 0.46 |
| 5 | C1-C2-C3-C4 117°; C2-C3-C4-C5 180°; C3-C4-C5-N6 -111°; C4-C5-O7-C8 -176°; C5-O7-C8-C9 178° | 0.58 |